# Conformers, computed (gas phase, atoms numbered as in the SMILES, hydrogens last, machine-learned potential, ±0.4 kJ/mol)

## c1ccc(CC[C@H]2NCCCC[C@H]3S[C@@H]23)cc1

| conformer | shape | ΔE (kJ/mol) |
| --- | --- | --- |
| 1 | C3-C4-C5-C6 117°; C4-C5-C6-C7 -57°; C5-C6-C7-N8 -179° | 0.0 |
| 2 | C3-C4-C5-C6 -111°; C4-C5-C6-C7 58°; C5-C6-C7-N8 67° | 1.2 |
| 3 | C3-C4-C5-C6 99°; C4-C5-C6-C7 178°; C5-C6-C7-N8 179° | 2.0 |
| 4 | C3-C4-C5-C6 179°; C4-C5-C6-C7 -178°; C5-C6-C7-N8 73° | 9.4 |
| 5 | C3-C4-C5-C6 -112°; C4-C5-C6-C7 67°; C5-C6-C7-N8 -57° | 11.8 |

## c1ccc(CC[C@H]2SC[C@H]3CCC[C@H]32)nc1

| conformer | shape | ΔE (kJ/mol) |
| --- | --- | --- |
| 1 | C3-C4-C5-C6 -82°; C4-C5-C6-C7 -61°; C5-C6-C7-S8 179° | 0.0 |
| 2 | C3-C4-C5-C6 108°; C4-C5-C6-C7 177°; C5-C6-C7-S8 65° | 0.8 |
| 3 | C3-C4-C5-C6 118°; C4-C5-C6-C7 -60°; C5-C6-C7-S8 177° | 0.9 |
| 4 | C3-C4-C5-C6 101°; C4-C5-C6-C7 177°; C5-C6-C7-S8 175° | 2.0 |
| 5 | C3-C4-C5-C6 -110°; C4-C5-C6-C7 60°; C5-C6-C7-S8 61° | 3.1 |

## c1ccc(CC[C@H]2SC[C@H]3CCC[C@@H]32)nc1

| conformer | shape | ΔE (kJ/mol) |
| --- | --- | --- |
| 1 | C3-C4-C5-C6 -108°; C4-C5-C6-C7 60°; C5-C6-C7-S8 60° | 0.0 |
| 2 | C3-C4-C5-C6 107°; C4-C5-C6-C7 177°; C5-C6-C7-S8 63° | 3.7 |
| 3 | C3-C4-C5-C6 124°; C4-C5-C6-C7 -63°; C5-C6-C7-S8 -52° | 5.2 |

## c1ccc(CCC[C@]23CCCCC[C@H]2CCCC3)cc1

| conformer | shape | ΔE (kJ/mol) |
| --- | --- | --- |
| 1 | C3-C4-C5-C6 -98°; C4-C5-C6-C7 -177°; C5-C6-C7-C8 176°; C6-C7-C8-C9 177°; C7 on C8 equatorial; C9 on C8 axial; C13 on C14 equatorial | 0.0 |
| 2 | C3-C4-C5-C6 -73°; C4-C5-C6-C7 -62°; C5-C6-C7-C8 174°; C6-C7-C8-C9 -59°; C7 on C8 equatorial; C9 on C8 axial; C13 on C14 equatorial | 2.4 |
| 3 | C3-C4-C5-C6 -104°; C4-C5-C6-C7 67°; C5-C6-C7-C8 -174°; C6-C7-C8-C9 -72°; C7 on C8 axial; C9 on C8 equatorial; C13 on C14 axial | 6.6 |
| 4 | C3-C4-C5-C6 -71°; C4-C5-C6-C7 -66°; C5-C6-C7-C8 167°; C6-C7-C8-C9 -75°; C7 on C8 axial; C9 on C8 equatorial; C13 on C14 axial | 7.4 |
| 5 | C3-C4-C5-C6 82°; C4-C5-C6-C7 -176°; C5-C6-C7-C8 -175°; C6-C7-C8-C9 -44° | 7.8 |

## c1ccc(CCC[C@]23CCCCC[C@@H]2CCCC3)cc1

| conformer | shape | ΔE (kJ/mol) |
| --- | --- | --- |
| 1 | C3-C4-C5-C6 110°; C4-C5-C6-C7 -60°; C5-C6-C7-C8 -178°; C6-C7-C8-C9 74°; C7 on C8 axial; C9 on C8 equatorial; C13 on C14 equatorial | 0.0 |
| 2 | C3-C4-C5-C6 19°; C4-C5-C6-C7 176°; C5-C6-C7-C8 176°; C6-C7-C8-C9 -61°; C7 on C8 axial; C9 on C8 equatorial; C13 on C14 equatorial | 4.8 |
| 3 | C3-C4-C5-C6 -41°; C4-C5-C6-C7 -53°; C5-C6-C7-C8 -66°; C6-C7-C8-C9 -39°; C7 on C8 axial; C9 on C8 equatorial; C13 on C14 equatorial | 5.9 |
| 4 | C3-C4-C5-C6 -88°; C4-C5-C6-C7 171°; C5-C6-C7-C8 67°; C6-C7-C8-C9 -75°; C7 on C8 axial; C9 on C8 equatorial; C13 on C14 equatorial | 6.1 |
| 5 | C3-C4-C5-C6 -87°; C4-C5-C6-C7 -166°; C5-C6-C7-C8 -67°; C6-C7-C8-C9 -41°; C7 on C8 axial; C9 on C8 equatorial; C13 on C14 equatorial | 8.8 |

## c1ccc(CCC[C@]23NC[C@@H]2CCCO3)cc1

| conformer | shape | ΔE (kJ/mol) |
| --- | --- | --- |
| 1 | C3-C4-C5-C6 -82°; C4-C5-C6-C7 -179°; C5-C6-C7-C8 179°; C6-C7-C8-N9 -74°; C7 on C8 axial; N9 on C8 equatorial; C10 on C11 equatorial | 0.0 |
| 2 | C3-C4-C5-C6 68°; C4-C5-C6-C7 59°; C5-C6-C7-C8 -176°; C6-C7-C8-N9 -75° | 2.4 |
| 3 | C3-C4-C5-C6 -61°; C4-C5-C6-C7 -56°; C5-C6-C7-C8 -73°; C6-C7-C8-N9 -66° | 3.4 |
| 4 | C3-C4-C5-C6 -34°; C4-C5-C6-C7 -173°; C5-C6-C7-C8 -179°; C6-C7-C8-N9 -74°; C7 on C8 axial; N9 on C8 equatorial; C10 on C11 equatorial | 3.6 |
| 5 | C3-C4-C5-C6 -108°; C4-C5-C6-C7 61°; C5-C6-C7-C8 -180°; C6-C7-C8-N9 -75°; C7 on C8 axial; N9 on C8 equatorial; C10 on C11 equatorial | 3.6 |